## Conformers, computed (isolated molecules, atoms numbered as in the SMILES, hydrogens last, machine-learned potential, ±0.1 kcal/mol)

### C#CC[C@@H](C=O)/C=C/[C@H]1CO1

conformer,shape,ΔE (kcal/mol)
1,C2-C3-C4-C5 175°; C3-C4-C5-O6 5°; C3-C4-C7-C8 126°; C7-C8-C9-C10 151°,0.00
2,C2-C3-C4-C5 -61°; C3-C4-C5-O6 -109°; C3-C4-C7-C8 125°; C7-C8-C9-C10 -70°,1.75
3,C2-C3-C4-C5 60°; C3-C4-C5-O6 125°; C3-C4-C7-C8 116°; C7-C8-C9-C10 -65°,1.79
4,C2-C3-C4-C5 -63°; C3-C4-C5-O6 138°; C3-C4-C7-C8 119°; C7-C8-C9-C10 -66°,1.98
5,C2-C3-C4-C5 177°; C3-C4-C5-O6 -110°; C3-C4-C7-C8 118°; C7-C8-C9-C10 -73°,2.01

### C#CC[C@@H](C=O)/C=C\[C@@H]1CO1

conformer,shape,ΔE (kcal/mol)
1,C2-C3-C4-C5 171°; C3-C4-C5-O6 2°; C3-C4-C7-C8 105°; C7-C8-C9-C10 -153°,0.00
2,C2-C3-C4-C5 177°; C3-C4-C5-O6 6°; C3-C4-C7-C8 145°; C7-C8-C9-C10 97°,0.06
3,C2-C3-C4-C5 -70°; C3-C4-C5-O6 -12°; C3-C4-C7-C8 147°; C7-C8-C9-C10 93°,0.89
4,C2-C3-C4-C5 -64°; C3-C4-C5-O6 135°; C3-C4-C7-C8 80°; C7-C8-C9-C10 68°,1.48

### C=Cc1nnoc1NC(=O)n1ncnn1

conformer,shape,ΔE (kcal/mol)
1,C1-C2-C3-N4 -6°; O6-C7-N8-C9 -146°; C7-N8-C9-O10 -4°; N8-C9-N11-N12 178°,0.00
2,C1-C2-C3-N4 6°; O6-C7-N8-C9 146°; C7-N8-C9-O10 4°; N8-C9-N11-N12 2°,0.14
3,C1-C2-C3-N4 0°; O6-C7-N8-C9 0°; C7-N8-C9-O10 0°; N8-C9-N11-N12 -180°,1.92
4,C1-C2-C3-N4 0°; O6-C7-N8-C9 0°; C7-N8-C9-O10 0°; N8-C9-N11-N12 0°,2.30

### NN1CCC(Cl)CC1

conformer,shape,ΔE (kcal/mol)
1,H9-N1-N2-C3 75°; N1 on N2 equatorial; Cl6 on C5 axial,0.00
2,H9-N1-N2-C3 76°; N1 on N2 equatorial; Cl6 on C5 equatorial,0.03
3,H9-N1-N2-C3 176°; N1 on N2 equatorial; Cl6 on C5 equatorial,2.20
4,H9-N1-N2-C3 -153°; N1 on N2 axial; Cl6 on C5 equatorial,2.26
5,H9-N1-N2-C3 177°; N1 on N2 equatorial; Cl6 on C5 axial,2.58

### N#Cc1cncc(Cc2ccccc2)c1

conformer,shape,ΔE (kcal/mol)
1,C6-C7-C8-C9 123°; C7-C8-C9-C10 122°,0.00
2,C6-C7-C8-C9 65°; C7-C8-C9-C10 66°,0.35
3,C6-C7-C8-C9 -78°; C7-C8-C9-C10 101°,0.45

### CP(C)[C@@H]1CO[C@@H]1NC(=O)[C@@H]1C[C@@H](F)S[C@@H]2CO[C@H](CCO)C[C@@H]21

conformer,shape,ΔE (kcal/mol)
1,C1-P2-C4-C5 -175°; O6-C7-N8-C9 99°; C7-N8-C9-O10 19°; N8-C9-C11-C12 -152°; O18-C19-C20-C21 162°; hydrogen bond O22-H···O6 2.01 Å,0.00
2,C1-P2-C4-C5 -177°; O6-C7-N8-C9 157°; C7-N8-C9-O10 6°; N8-C9-C11-C12 21°; O18-C19-C20-C21 172°,0.94
3,C1-P2-C4-C5 -180°; O6-C7-N8-C9 151°; C7-N8-C9-O10 -1°; N8-C9-C11-C12 -62°; O18-C19-C20-C21 59°; hydrogen bond O22-H···O18 2.00 Å,0.95
4,C1-P2-C4-C5 -177°; O6-C7-N8-C9 105°; C7-N8-C9-O10 15°; N8-C9-C11-C12 -162°; O18-C19-C20-C21 173°,2.62
5,C1-P2-C4-C5 -72°; O6-C7-N8-C9 106°; C7-N8-C9-O10 4°; N8-C9-C11-C12 -161°; O18-C19-C20-C21 173°,4.85